Geometry (computed, gas phase, Å, at the energy minimum)

21
C8H8F3NO
C 0.62 -0.03 -0.78
H 2.72 0.35 -0.96
H 1.44 -0.96 -2.36
H 0.91 1.77 2.66
C 1.85 0.47 -0.33
C -0.54 -1.53 -2.34
C 1.95 1.11 0.89
H -1.48 -1.00 -2.22
H -0.44 -1.82 -3.38
O -0.53 -2.74 -1.61
F -2.32 2.04 1.69
H 2.91 1.49 1.21
C 0.83 1.28 1.70
N 0.54 -0.63 -2.03
C -1.62 0.97 2.09
F -2.44 -0.08 2.02
C -0.38 0.78 1.26
F -1.33 1.16 3.39
H -1.47 -0.24 -0.26
C -0.50 0.13 0.04
H -0.70 -2.54 -0.68
SMILES: OCNc1cccc(C(F)(F)F)c1

25
C10H13NO
C 0.41 -0.05 -1.21
H -0.83 0.53 0.45
H -1.55 -0.83 2.19
N 0.52 -0.54 2.47
C 2.04 -1.25 0.73
H -1.12 2.24 -0.96
H 1.87 -0.75 -2.62
C 0.86 -0.60 1.11
H -0.04 0.48 -3.25
C 1.59 -0.70 -1.58
H -0.96 -0.75 3.87
O -1.21 1.03 2.84
H 1.02 -1.19 3.05
C 2.40 -1.29 -0.61
H 3.31 -1.80 -0.90
H -0.51 1.51 3.28
C -0.85 -0.34 2.87
C -1.20 1.84 -1.96
H -2.35 0.08 -1.25
C 0.06 -0.00 0.14
H -1.27 2.57 -2.75
H -2.51 0.40 -3.04
H 2.67 -1.71 1.48
C -0.43 0.57 -2.25
C -1.94 0.55 -2.13
SMILES: OCNc1cccc(C2CC2)c1

22
C8H11NO2
C 1.90 1.55 0.28
H 1.39 2.51 -1.58
C -0.61 0.89 -2.49
C 1.63 0.50 1.15
C -0.79 -2.26 1.65
H -0.72 -3.07 2.37
C 1.18 1.69 -0.91
O -1.96 -1.55 1.99
H 2.19 0.40 2.07
H 2.67 2.26 0.53
H -2.10 -0.86 1.33
C 0.20 0.76 -1.22
H 0.71 -1.30 2.66
C 0.64 -0.44 0.84
N 0.42 -1.50 1.72
H -0.28 1.77 -3.04
O -2.01 0.94 -2.24
H -0.46 0.02 -3.12
H -0.85 -1.00 -0.62
C -0.08 -0.29 -0.35
H -0.88 -2.69 0.65
H -2.18 1.67 -1.65
SMILES: OCNc1cccc(CO)c1

31
C14H15NO
C -0.41 -0.29 -1.34
C -2.04 1.44 -1.67
H -0.60 -1.39 0.49
N -2.73 -0.29 1.53
C -3.57 0.63 2.24
H -2.45 2.24 -2.27
H -4.40 0.92 1.59
C -0.93 0.74 -2.12
C -1.01 -0.60 -0.12
C 2.60 -1.92 -0.21
O -2.91 1.78 2.74
H 2.03 1.28 -1.14
H 2.21 -2.92 -0.36
C 2.50 0.43 -0.65
H 0.58 -2.13 -1.82
C 3.59 0.64 0.19
H -3.98 0.13 3.11
H -0.46 0.99 -3.06
C 4.19 -0.44 0.84
C -2.14 0.09 0.33
H 1.08 -0.75 -2.79
C 0.82 -1.06 -1.78
C 3.69 -1.72 0.64
H 4.14 -2.57 1.14
H -3.52 1.69 -0.15
H 3.97 1.64 0.34
H -2.53 2.25 1.99
H -2.10 -0.78 2.14
H 5.03 -0.28 1.50
C 2.00 -0.85 -0.86
C -2.65 1.13 -0.46
SMILES: OCNc1cccc(Cc2ccccc2)c1